Bond dissociation enthalpies of CN(C)c1cccc(C(=O)NCN)c1, calculated (gas phase, 298.15 K, ±0.6 kcal/mol)

bond,radicals formed,bond dissociation enthalpy (kcal/mol)
C-H,CN(C)c1c[c]cc(C(=O)NCN)c1 + [H],112.4
C-H,CN(C)c1cc[c]c(C(=O)NCN)c1 + [H],111.7
C-H,CN(C)c1[c]ccc(C(=O)NCN)c1 + [H],111.5
C-H,CN(C)c1[c]c(C(=O)NCN)ccc1 + [H],110.2
N-H,CN(C)c1cccc(C(=O)[N]CN)c1 + [H],106.6
N-H,CN(C)c1cccc(C(=O)NC[NH])c1 + [H],101.7
C-C,CN(C)c1c[c]ccc1 + NCN[C]=O,101.5
C-N,CN(C)c1cccc([C]=O)c1 + [NH]CN,96.4
C-N,C[N]C + NCNC(=O)c1c[c]ccc1,95.3
C-H,CN(C)c1cccc(C(=O)N[CH]N)c1 + [H],93.0
C-N,CN(C)c1cccc(C([NH])=O)c1 + [CH2]N,90.9
C-H,[CH2]N(C)c1cccc(C(=O)NCN)c1 + [H],89.9
C-N,[CH2]NC(=O)c1cccc(N(C)C)c1 + [NH2],82.4
C-N,[CH3] + C[N]c1cccc(C(=O)NCN)c1,70.4